Bonds broken and formed, calculated (isolated molecules, 298.15 K, bond dissociation enthalpies in kcal/mol, machine-learned potential, ±0.5 kcal/mol)

CS(=O)CC[Si](C)(C)C + O -> CS(=O)C(O)C[Si](C)(C)C + [H][H]
Broken: C-H in CS(=O)CC[Si](C)(C)C 96.2, O-H in O 118.6
Formed: C-O in CS(=O)C(O)C[Si](C)(C)C 95.4, H-H in [H][H] 104.1
ΔH = 214.8 - 199.5 = 15.3 kcal/mol